Isomers, computed (isolated molecules, 298.15 K)

**C6H9O2P (±1.7 kJ/mol)**

isomer: enthalpy above the lowest of these (kJ/mol)
- C#CCC[P@H]OC(C)=O: 0
- CC#C[P@H]CC(=O)OC: 37
- CC#C[P@H]COC(C)=O: 38

**C7H12O2Si (±0.8 kJ/mol)**

- C=C(C)CC(=O)/C=C(\O)[SiH3]: 0
- C=C(C)CC(=O)/C=C(/O)[SiH3]: 16

**C14H19NO3 (±1.2 kJ/mol)**

- COC(=O)[C@H]1CCCO[C@@H]1N(C)c1ccccc1: 0
- COC(=O)[C@H]1CCCO[C@H]1N(C)c1ccccc1: 27

**C13H14O (±1 kJ/mol)**

- O=C[C@H]1C=CCC[C@@H]1c1ccccc1: 0
- O=C[C@H]1C=CCC[C@H]1c1ccccc1: 4